## Computed conformers (gas phase, atoms numbered as in the SMILES, hydrogens last, ±0.1 kcal/mol)

### CCC(=O)[C@H](O)c1ccccc1

conformer,shape,relative energy (kcal/mol)
1,C1-C2-C3-O4 -8°; C2-C3-C5-O6 179°; C3-C5-O6-H19 5°; C3-C5-C7-C8 78°; hydrogen bond O6-H···O4 1.96 Å,0.00
2,C1-C2-C3-O4 -2°; C2-C3-C5-O6 -178°; C3-C5-O6-H19 2°; C3-C5-C7-C8 -99°; hydrogen bond O6-H···O4 1.95 Å,0.03
3,C1-C2-C3-O4 73°; C2-C3-C5-O6 -179°; C3-C5-O6-H19 2°; C3-C5-C7-C8 -99°; hydrogen bond O6-H···O4 1.96 Å,0.28
4,C1-C2-C3-O4 -116°; C2-C3-C5-O6 -179°; C3-C5-O6-H19 2°; C3-C5-C7-C8 -105°; hydrogen bond O6-H···O4 1.95 Å,1.20

### CC[C@H](O)C(=O)CF

conformer,shape,relative energy (kcal/mol)
1,C1-C2-C3-O4 -61°; C2-C3-O4-H15 -110°; C2-C3-C5-O6 111°; C3-C5-C7-F8 -13°; hydrogen bond O4-H···O6 2.03 Å,0.00
2,C1-C2-C3-O4 63°; C2-C3-O4-H15 -116°; C2-C3-C5-O6 115°; C3-C5-C7-F8 -20°; hydrogen bond O4-H···O6 2.02 Å,0.07
3,C1-C2-C3-O4 64°; C2-C3-O4-H15 -129°; C2-C3-C5-O6 125°; C3-C5-C7-F8 -172°; hydrogen bond O4-H···O6 2.01 Å,1.77
4,C1-C2-C3-O4 -57°; C2-C3-O4-H15 -128°; C2-C3-C5-O6 126°; C3-C5-C7-F8 -168°; hydrogen bond O4-H···O6 2.00 Å,1.96
5,C1-C2-C3-O4 -172°; C2-C3-O4-H15 -98°; C2-C3-C5-O6 97°; C3-C5-C7-F8 -13°; hydrogen bond O4-H···O6 2.07 Å,2.05

### CC[C@H](O)C(=O)CS

conformer,shape,relative energy (kcal/mol)
1,C1-C2-C3-O4 64°; C2-C3-O4-H15 -127°; C2-C3-C5-O6 123°; C3-C5-C7-S8 -156°; C5-C7-S8-H18 -33°; hydrogen bond O4-H···O6 2.02 Å,0.00
2,C1-C2-C3-O4 59°; C2-C3-O4-H15 -118°; C2-C3-C5-O6 117°; C3-C5-C7-S8 113°; C5-C7-S8-H18 55°; hydrogen bond O4-H···O6 2.02 Å,0.04
3,C1-C2-C3-O4 -59°; C2-C3-O4-H15 -128°; C2-C3-C5-O6 123°; C3-C5-C7-S8 -151°; C5-C7-S8-H18 -37°; hydrogen bond O4-H···O6 2.01 Å,0.18
4,C1-C2-C3-O4 -61°; C2-C3-O4-H15 -108°; C2-C3-C5-O6 107°; C3-C5-C7-S8 144°; C5-C7-S8-H18 40°; hydrogen bond O4-H···O6 2.04 Å,0.49
5,C1-C2-C3-O4 65°; C2-C3-O4-H15 -127°; C2-C3-C5-O6 123°; C3-C5-C7-S8 -61°; C5-C7-S8-H18 78°; hydrogen bond O4-H···O6 1.99 Å,0.80

### CC[C@H](O)C(=O)C[Si](C)(C)C

conformer,shape,relative energy (kcal/mol)
1,C1-C2-C3-O4 65°; C2-C3-O4-H18 -115°; C2-C3-C5-O6 113°; C3-C5-C7-Si8 -101°; C5-C7-Si8-C9 171°; hydrogen bond O4-H···O6 1.97 Å,0.00
2,C1-C2-C3-O4 -59°; C2-C3-O4-H18 -110°; C2-C3-C5-O6 109°; C3-C5-C7-Si8 -101°; C5-C7-Si8-C9 -68°; hydrogen bond O4-H···O6 1.98 Å,0.00
3,C1-C2-C3-O4 -60°; C2-C3-O4-H18 -124°; C2-C3-C5-O6 120°; C3-C5-C7-Si8 119°; C5-C7-Si8-C9 -169°; hydrogen bond O4-H···O6 1.96 Å,0.65
4,C1-C2-C3-O4 -57°; C2-C3-O4-H18 -116°; C2-C3-C5-O6 114°; C3-C5-C7-Si8 -88°; C5-C7-Si8-C9 86°; hydrogen bond O4-H···O6 1.95 Å,0.86